Bond dissociation enthalpy by substituent, calculated (gas phase, 298.15 K, ±0.5 kcal/mol)

substituent,molecule,product,bond dissociation enthalpy (kcal/mol)
methoxy,COCOC(=O)OC,[CH2]OC(=O)OCOC + [H],99.2
dimethylphosphino,COC(=O)OCP(C)C,[CH2]OC(=O)OCP(C)C + [H],99.8
2-oxopropyl,COC(=O)OCCC(C)=O,[CH2]OC(=O)OCCC(C)=O + [H],99.8
4-methoxyphenyl,COC(=O)OCc1ccc(OC)cc1,[CH2]OC(=O)OCc1ccc(OC)cc1 + [H],99.8
ethynyl,C#CCOC(=O)OC,C#CCOC(=O)O[CH2] + [H],100.0
hydroxymethyl,COC(=O)OCCO,[CH2]OC(=O)OCCO + [H],100.2
carboxy,COC(=O)OCC(=O)O,[CH2]OC(=O)OCC(=O)O + [H],100.2
cyanomethyl,COC(=O)OCCC#N,[CH2]OC(=O)OCCC#N + [H],100.2
bromo,COC(=O)OCBr,[CH2]OC(=O)OCBr + [H],100.4
methylsulfinyl,COC(=O)OCS(C)=O,[CH2]OC(=O)OCS(C)=O + [H],100.4
methylsulfonyl,COC(=O)OCS(C)(=O)=O,[CH2]OC(=O)OCS(C)(=O)=O + [H],100.6
nitro,COC(=O)OC[N+](=O)[O-],[CH2]OC(=O)OC[N+](=O)[O-] + [H],100.8

substituent,molecule,product,bond dissociation enthalpy (kcal/mol)
isopropyl,CC(C)CC(=O)Nc1cccc(C(F)(F)F)c1,CC(C)CC(=O)Nc1[c]ccc(C(F)(F)F)c1 + [H],113.6
carboxy,O=C(O)CC(=O)Nc1cccc(C(F)(F)F)c1,O=C(O)CC(=O)Nc1[c]ccc(C(F)(F)F)c1 + [H],113.6
hydroxymethyl,O=C(CCO)Nc1cccc(C(F)(F)F)c1,O=C(CCO)Nc1[c]ccc(C(F)(F)F)c1 + [H],113.6
chloro,O=C(CCl)Nc1cccc(C(F)(F)F)c1,O=C(CCl)Nc1[c]ccc(C(F)(F)F)c1 + [H],113.7
nitro,O=C(C[N+](=O)[O-])Nc1cccc(C(F)(F)F)c1,O=C(C[N+](=O)[O-])Nc1[c]ccc(C(F)(F)F)c1 + [H],113.8
fluoro,O=C(CF)Nc1cccc(C(F)(F)F)c1,O=C(CF)Nc1[c]ccc(C(F)(F)F)c1 + [H],113.8
dimethylamino,CN(C)CC(=O)Nc1cccc(C(F)(F)F)c1,CN(C)CC(=O)Nc1[c]ccc(C(F)(F)F)c1 + [H],113.8
methylthio,CSCC(=O)Nc1cccc(C(F)(F)F)c1,CSCC(=O)Nc1[c]ccc(C(F)(F)F)c1 + [H],113.8
hydroxy,O=C(CO)Nc1cccc(C(F)(F)F)c1,O=C(CO)Nc1[c]ccc(C(F)(F)F)c1 + [H],113.8
amino,NCC(=O)Nc1cccc(C(F)(F)F)c1,NCC(=O)Nc1[c]ccc(C(F)(F)F)c1 + [H],113.8
acetyl,CC(=O)CC(=O)Nc1cccc(C(F)(F)F)c1,CC(=O)CC(=O)Nc1[c]ccc(C(F)(F)F)c1 + [H],113.9
methoxycarbonyl,COC(=O)CC(=O)Nc1cccc(C(F)(F)F)c1,COC(=O)CC(=O)Nc1[c]ccc(C(F)(F)F)c1 + [H],114.0

substituent,molecule,product,bond dissociation enthalpy (kcal/mol)
cyano,COC([SiH3])(CC#N)OC,COC([SiH3])([CH]C#N)OC + [H],92.4
cyclobutyl,COC([SiH3])(CC1CCC1)OC,COC([SiH3])([CH]C1CCC1)OC + [H],96.7
methoxycarbonyl,COC(=O)CC([SiH3])(OC)OC,COC(=O)[CH]C([SiH3])(OC)OC + [H],97.0
2-hydroxyethyl,COC([SiH3])(CCCO)OC,COC([SiH3])([CH]CCO)OC + [H],97.4
methoxymethyl,COCCC([SiH3])(OC)OC,COC[CH]C([SiH3])(OC)OC + [H],98.8
H,COC(C)([SiH3])OC,[CH2]C([SiH3])(OC)OC + [H],100.7